## Enthalpies of isomers (calculated, isolated molecules, 298.15 K, machine-learned potential, ±0.2 kcal/mol)

### C9H15FN4O

| isomer | relative enthalpy (kcal/mol) |
| --- | --- |
| C#C[C@@H]1C[C@](N)(NCNC)[C@@](F)(C=O)N1 | 0.0 |
| C#C[C@@H]1C[C@@](N)(NCNC)[C@](F)(C=O)N1 | 0.4 |
| C#C[C@@H]1C[C@](N)(NCNC)[C@](F)(C=O)N1 | 0.8 |
| C#C[C@@H]1C[C@@](N)(NCNC)[C@@](F)(C=O)N1 | 2.2 |

### C10H17NO2

| isomer | relative enthalpy (kcal/mol) |
| --- | --- |
| CC(=O)C[C@@H]1CC[C@@H](N(C)C)C1=O | 0.0 |
| CC(=O)C[C@@H]1CC[C@H](N(C)C)C1=O | 1.2 |